# Conformers (calculated, isolated molecules, atoms numbered as in the SMILES, hydrogens last, ±0.4 kJ/mol)

## C[C@@H]1N[C@@H]2CC[C@](N(C)C)(S(C)(=O)=O)[C@@]2(Br)[C@H]1C#N

| conformer | shape | relative energy (kJ/mol) |
| --- | --- | --- |
| 1 | C6-C7-N8-C9 -22°; C6-C7-S11-C12 -30° | 0.0 |
| 2 | C6-C7-N8-C9 -23°; C6-C7-S11-C12 -154° | 3.1 |
| 3 | C6-C7-N8-C9 -13°; C6-C7-S11-C12 79° | 6.5 |
| 4 | C6-C7-N8-C9 -169°; C6-C7-S11-C12 75° | 10.5 |

## C[C@@H]1N[C@@H]2CCCN[C@]2([C@H](C#N)NP(C)C)C[C@@H]1O

| conformer | shape | relative energy (kJ/mol) |
| --- | --- | --- |
| 1 | N8-C9-C10-C11 64°; C9-C10-N13-P14 -166°; C10-N13-P14-C15 -98°; C17-C18-O19-H44 -96°; hydrogen bond O19-H···N3 2.27 Å | 0.0 |
| 2 | N8-C9-C10-C11 62°; C9-C10-N13-P14 -154°; C10-N13-P14-C15 61°; C17-C18-O19-H44 63° | 2.9 |
| 3 | N8-C9-C10-C11 -52°; C9-C10-N13-P14 -150°; C10-N13-P14-C15 63°; C17-C18-O19-H44 68° | 4.4 |
| 4 | N8-C9-C10-C11 -50°; C9-C10-N13-P14 -150°; C10-N13-P14-C15 -92°; C17-C18-O19-H44 174° | 4.5 |
| 5 | N8-C9-C10-C11 65°; C9-C10-N13-P14 -168°; C10-N13-P14-C15 160°; C17-C18-O19-H44 62° | 12.1 |